**Conformers of C=C(C)CC(=O)OC(=O)COc1ccccc1 (computed, gas phase, atoms numbered as in the SMILES, hydrogens last, from a machine-learned potential, ±0.004 eV)**

conformer: shape | ΔE (eV)
1: C1-C2-C4-C5 -112°; C2-C4-C5-O6 6°; C4-C5-O7-C8 155°; C5-O7-C8-O9 141°; O7-C8-C10-O11 -22° | 0.000
2: C1-C2-C4-C5 -112°; C2-C4-C5-O6 -149°; C4-C5-O7-C8 151°; C5-O7-C8-O9 138°; O7-C8-C10-O11 -18° | 0.021
3: C1-C2-C4-C5 -113°; C2-C4-C5-O6 -84°; C4-C5-O7-C8 -164°; C5-O7-C8-O9 -134°; O7-C8-C10-O11 28° | 0.035